Calculated bond lengths and angles (isolated molecules, atoms numbered as in the SMILES, hydrogens last):

**N[C@@H]1CC[C@@H]2[C@H](CNC[C@H]2C(=O)N[C@@H]2Cc3cn[nH]c3C2)S1**

bond	length (Å)
N1-C2	1.443
C2-C3	1.517
C3-C4	1.524
C4-C5	1.525
C5-C6	1.526
C6-C7	1.521
C7-N8	1.457
N8-C9	1.456
C9-C10	1.528
C10-C11	1.515
C11=O12	1.220
C11-N13	1.359
N13-C14	1.444
C14-C15	1.557
C15-C16	1.498
C16:C17	1.409
C17:N18	1.333
N18:N19	1.353
N19:C20	1.347
C20-C21	1.490
C6-S22	1.813
S22-C2	1.834
C10-C5	1.535
C21-C14	1.551
C20:C16	1.369
N1-H23	1.013
N1-H24	1.012
C2-H25	1.092
C3-H26	1.093
C3-H27	1.092
C4-H28	1.096
C4-H29	1.092
C5-H30	1.095
C6-H31	1.094
C7-H32	1.101
C7-H33	1.089
N8-H34	1.011
C9-H35	1.099
C9-H36	1.091
C10-H37	1.095
N13-H38	1.005
C14-H39	1.089
C15-H40	1.088
C15-H41	1.093
C17-H42	1.076
N19-H43	1.002
C21-H44	1.089
C21-H45	1.095

angle	value (degrees)
N1-C2-C3	110.4
N1-C2-S22	110.8
C3-C2-S22	110.7
C2-C3-C4	113.3
C3-C4-C5	113.7
C4-C5-C6	111.7
C4-C5-C10	111.3
C6-C5-C10	109.3
C5-C6-C7	111.2
C5-C6-S22	111.5
C7-C6-S22	108.3
C6-C7-N8	108.7
C7-N8-C9	111.0
N8-C9-C10	108.9

**N[C@@H]1CC[C@@H]2[C@H](CNC[C@H]2C(=O)N[C@H]2Cc3cn[nH]c3C2)S1**

bond	length (Å)
N1-C2	1.451
C2-C3	1.516
C3-C4	1.525
C4-C5	1.526
C5-C6	1.528
C6-C7	1.528
C7-N8	1.455
N8-C9	1.453
C9-C10	1.537
C10-C11	1.514
C11=O12	1.222
C11-N13	1.357
N13-C14	1.445
C14-C15	1.549
C15-C16	1.498
C16:C17	1.408
C17:N18	1.333
N18:N19	1.354
N19:C20	1.346
C20-C21	1.491
C6-S22	1.811
S22-C2	1.817
C10-C5	1.534
C21-C14	1.557
C20:C16	1.369
N1-H23	1.012
N1-H24	1.012
C2-H25	1.098
C3-H26	1.091
C3-H27	1.095
C4-H28	1.092
C4-H29	1.097
C5-H30	1.095
C6-H31	1.097
C7-H32	1.090
C7-H33	1.093
N8-H34	1.013
C9-H35	1.091
C9-H36	1.092
C10-H37	1.097
N13-H38	1.004
C14-H39	1.090
C15-H40	1.089
C15-H41	1.095
C17-H42	1.076
N19-H43	1.002
C21-H44	1.088
C21-H45	1.093

angle	value (degrees)
N1-C2-C3	110.5
N1-C2-S22	106.4
C3-C2-S22	110.7
C2-C3-C4	112.3
C3-C4-C5	113.7
C4-C5-C6	112.0
C4-C5-C10	111.2
C6-C5-C10	109.2
C5-C6-C7	111.2
C5-C6-S22	111.5
C7-C6-S22	108.1
C6-C7-N8	113.2
C7-N8-C9	111.7
N8-C9-C10	113.7

**COC(Cc1ccc(F)cc1)(OC)[Si](C)(C)C**

bond	length (Å)
C1-O2	1.421
O2-C3	1.424
C3-C4	1.535
C4-C5	1.508
C5:C6	1.398
C6:C7	1.389
C7:C8	1.384
C8-F9	1.345
C8:C10	1.381
C10:C11	1.392
C3-O12	1.420
O12-C13	1.415
C3-Si14	1.938
Si14-C15	1.868
Si14-C16	1.869
Si14-C17	1.868
C11:C5	1.394
C1-H18	1.091
C1-H19	1.090
C1-H20	1.086
C4-H21	1.092
C4-H22	1.091
C6-H23	1.080
C7-H24	1.080
C10-H25	1.080
C11-H26	1.082
C13-H27	1.092
C13-H28	1.087
C13-H29	1.091
C15-H30	1.092
C15-H31	1.091
C15-H32	1.089
C16-H33	1.092
C16-H34	1.089
C16-H35	1.090
C17-H36	1.090
C17-H37	1.091
C17-H38	1.092

angle	value (degrees)
C1-O2-C3	116.1
O2-C3-C4	110.5
O2-C3-O12	110.4
O2-C3-Si14	101.9
C4-C3-O12	104.1
C4-C3-Si14	113.7
O12-C3-Si14	116.3
C3-C4-C5	115.4
C4-C5-C6	121.5
C4-C5-C11	120.2
C6-C5-C11	118.3
C5-C6-C7	121.1
C6-C7-C8	118.7
C7-C8-F9	118.9

**CN(C)c1ccc(CN)s1**

bond	length (Å)
C1-N2	1.448
N2-C3	1.452
N2-C4	1.389
C4:C5	1.371
C5:C6	1.427
C6:C7	1.361
C7-C8	1.499
C8-N9	1.464
C7:S10	1.733
S10:C4	1.738
C1-H11	1.087
C1-H12	1.098
C1-H13	1.088
C3-H14	1.088
C3-H15	1.088
C3-H16	1.097
C5-H17	1.078
C6-H18	1.081
C8-H19	1.091
C8-H20	1.090
N9-H21	1.013
N9-H22	1.012

angle	value (degrees)
C1-N2-C3	113.7
C1-N2-C4	114.2
C3-N2-C4	116.0
N2-C4-C5	128.8
N2-C4-S10	120.4
C5-C4-S10	110.7
C4-C5-C6	112.4
C5-C6-C7	114.1
C6-C7-C8	128.7
C6-C7-S10	110.4
C8-C7-S10	120.9
C7-C8-N9	116.1
C7-S10-C4	92.4

**N#C/C(CC(=O)O)=N\O**

bond	length (Å)
N1#C2	1.157
C2-C3	1.438
C3-C4	1.494
C4-C5	1.509
C5=O6	1.199
C5-O7	1.345
C3=N8	1.281
N8-O9	1.378
C4-H10	1.090
C4-H11	1.089
O7-H12	0.966
O9-H13	0.961

angle	value (degrees)
N1-C2-C3	176.8
C2-C3-C4	119.2
C2-C3-N8	122.7
C4-C3-N8	118.1
C3-C4-C5	111.8
C4-C5-O6	125.4
C4-C5-O7	110.8
O6-C5-O7	123.8
C3-N8-O9	112.1